Computed proton affinities (gas phase, 298.15 K, ±2 kJ/mol)

**COC(=O)C1CCCC(OC)O1**

{"ion_formed": "COC(=O)C1CCCC(OC)[OH+]1", "atom": "O", "proton_affinity_kj_per_mol": 864}
{"ion_formed": "COC(=O)C1CCCC([OH+]C)O1", "atom": "O", "proton_affinity_kj_per_mol": 832}
{"ion_formed": "COC1CCCC(C(=O)[OH+]C)O1", "atom": "O", "proton_affinity_kj_per_mol": 793}

**COC(=O)C1CCCC(S(C)(=O)=O)O1**

{"ion_formed": "COC(=O)C1CCCC(S(C)(=O)=O)[OH+]1", "atom": "O", "proton_affinity_kj_per_mol": 825}

**COC(=O)C1CCCC(SC)O1**

{"ion_formed": "COC(=[OH+])C1CCCC(SC)O1", "atom": "O", "proton_affinity_kj_per_mol": 878}
{"ion_formed": "COC(=O)C1CCCC([SH+]C)O1", "atom": "S", "proton_affinity_kj_per_mol": 866}
{"ion_formed": "COC(=O)C1CCCC(SC)[OH+]1", "atom": "O", "proton_affinity_kj_per_mol": 858}
{"ion_formed": "C[OH+]C(=O)C1CCCC(SC)O1", "atom": "O", "proton_affinity_kj_per_mol": 795}

**COC1CCCC(C#N)O1**

{"ion_formed": "C[OH+]C1CCCC(C#N)O1", "atom": "O", "proton_affinity_kj_per_mol": 808}
{"ion_formed": "COC1CCCC(C#[NH+])O1", "atom": "N", "proton_affinity_kj_per_mol": 801}

**COC1CCCC(C(=O)O)O1**

{"ion_formed": "C[OH+]C1CCCC(C(=O)O)O1", "atom": "O", "proton_affinity_kj_per_mol": 850}
{"ion_formed": "COC1CCCC(C(O)=[OH+])O1", "atom": "O", "proton_affinity_kj_per_mol": 845}
{"ion_formed": "COC1CCCC(C(=O)O)[OH+]1", "atom": "O", "proton_affinity_kj_per_mol": 832}
{"ion_formed": "COC1CCCC(C(=O)[OH2+])O1", "atom": "O", "proton_affinity_kj_per_mol": 763}

**COC1CCCC(C(C)(C)C)O1**

{"ion_formed": "COC1CCCC(C(C)(C)C)[OH+]1", "atom": "O", "proton_affinity_kj_per_mol": 857}

**COC1CCCC(C(C)=O)O1**

{"ion_formed": "COC1CCCC(C(C)=[OH+])O1", "atom": "O", "proton_affinity_kj_per_mol": 872}
{"ion_formed": "COC1CCCC(C(C)=O)[OH+]1", "atom": "O", "proton_affinity_kj_per_mol": 857}

**COC1CCCC(C(C)C)O1**

{"ion_formed": "COC1CCCC(C(C)C)[OH+]1", "atom": "O", "proton_affinity_kj_per_mol": 848}